**Electron affinities of radicals (calculated, gas phase, 298.15 K, ±0.5 kcal/mol)**

radical            anion               electron affinity (kcal/mol)
CCC1CCC[C](C=O)C1  CCC1CCC[C-](C=O)C1  37.4